Calculated effects of one substituent (gas phase, 298.15 K, from a machine-learned potential, ±2 kJ/mol):

Bond dissociation enthalpy:

substituent,molecule,product,bond dissociation enthalpy (kJ/mol)
H,c1ccc(C2CCNC2)cc1,c1ccc([C]2CCNC2)cc1 + [H],353.1
aminomethyl,NCN1CCC(c2ccccc2)C1,NCN1CC[C](c2ccccc2)C1 + [H],353.4
cyclopropyl,c1ccc(C2CCN(C3CC3)C2)cc1,c1ccc([C]2CCN(C3CC3)C2)cc1 + [H],353.6
bromo,BrN1CCC(c2ccccc2)C1,BrN1CC[C](c2ccccc2)C1 + [H],354.4
ethynyl,C#CN1CCC(c2ccccc2)C1,C#CN1CC[C](c2ccccc2)C1 + [H],354.7
methylsulfonyl,CS(=O)(=O)N1CCC(c2ccccc2)C1,CS(=O)(=O)N1CC[C](c2ccccc2)C1 + [H],356.3
phenyl,c1ccc(C2CCN(c3ccccc3)C2)cc1,c1ccc([C]2CCN(c3ccccc3)C2)cc1 + [H],357.0
formyl,O=CN1CCC(c2ccccc2)C1,O=CN1CC[C](c2ccccc2)C1 + [H],358.5

substituent,molecule,product,bond dissociation enthalpy (kJ/mol)
H,CCCc1ccc([N+](=O)[O-])cc1,CC[CH]c1ccc([N+](=O)[O-])cc1 + [H],365.0
amino,NCCCc1ccc([N+](=O)[O-])cc1,NCC[CH]c1ccc([N+](=O)[O-])cc1 + [H],365.2
hydroxy,O=[N+]([O-])c1ccc(CCCO)cc1,O=[N+]([O-])c1ccc([CH]CCO)cc1 + [H],365.8
carboxy,O=C(O)CCCc1ccc([N+](=O)[O-])cc1,O=C(O)CC[CH]c1ccc([N+](=O)[O-])cc1 + [H],367.0
allyl,C=CCCCCc1ccc([N+](=O)[O-])cc1,C=CCCC[CH]c1ccc([N+](=O)[O-])cc1 + [H],368.0
methylsulfinyl,CS(=O)CCCc1ccc([N+](=O)[O-])cc1,CS(=O)CC[CH]c1ccc([N+](=O)[O-])cc1 + [H],369.1
carbamoyl,NC(=O)CCCc1ccc([N+](=O)[O-])cc1,NC(=O)CC[CH]c1ccc([N+](=O)[O-])cc1 + [H],370.9

Proton affinity:

substituent,molecule,product,proton affinity (kJ/mol)
nitro,N#Cc1ncccc1[N+](=O)[O-],N#Cc1[nH+]cccc1[N+](=O)[O-],826.2
fluoro,N#Cc1ncccc1F,N#Cc1[nH+]cccc1F,848.7
hydroxy,N#Cc1ncccc1O,N#Cc1[nH+]cccc1O,869.6
acetoxy,CC(=O)Oc1cccnc1C#N,CC(=O)Oc1ccc[nH+]c1C#N,878.1
acetamido,CC(=O)Nc1cccnc1C#N,CC(=O)Nc1ccc[nH+]c1C#N,886.0
vinyl,C=Cc1cccnc1C#N,C=Cc1ccc[nH+]c1C#N,886.4
methylthio,CSc1cccnc1C#N,CSc1ccc[nH+]c1C#N,894.4
dimethylamino,CN(C)c1cccnc1C#N,CN(C)c1ccc[nH+]c1C#N,921.1